Geometry (calculated, isolated molecules, Å, at the energy minimum)

CSCc1nn[nH]c1/C(C)=C\Cl, C7H10ClN3S

Rotational constants (GHz): 1.152, 0.445, 0.371

22
CSCc1nn[nH]c1/C(C)=C\Cl C7H10ClN3S
H -1.18 -0.54 -2.52
N 2.07 -0.73 -0.52
H -1.57 -0.87 1.40
H -1.79 -2.14 0.20
N 1.73 -1.86 -1.13
H -0.23 0.56 2.56
C 1.11 1.04 0.96
C -2.22 -0.62 -2.23
C -1.42 -1.12 0.35
Cl 3.58 1.82 0.05
C 1.04 -0.19 0.18
S -2.48 0.03 -0.57
C 0.01 -1.09 -0.05
C -0.07 1.36 1.84
H 2.09 2.81 1.57
C 2.12 1.92 0.96
H -2.83 -0.01 -2.90
H -2.55 -1.65 -2.29
H 0.10 2.28 2.38
H 3.01 -0.37 -0.61
H -0.98 1.47 1.24
N 0.47 -2.08 -0.85

CC(=O)N[C@]1(C(=O)O)CCC[C@H]2C[C@H](S(N)(=O)=O)OC[C@@H]21, C12H20N2O6S

Rotational constants (GHz): 0.472, 0.206, 0.196

41
CC(=O)N[C@]1(C(=O)O)CCC[C@H]2C[C@H](S(N)(=O)=O)OC[C@@H]21 C12H20N2O6S
H 0.07 -1.79 -2.13
C -0.89 0.96 -0.22
H 2.95 1.72 -0.17
C 2.57 -1.44 2.66
H -0.33 -1.90 -0.42
H -3.96 -0.42 2.24
S -2.93 -1.60 0.66
O -3.34 -2.92 0.31
O -1.83 -1.33 -1.73
C -0.46 -1.30 -1.32
H 1.94 2.04 -1.58
O -1.80 -1.39 1.52
H -1.12 2.99 0.43
C 2.69 -0.64 1.39
N -4.21 -0.82 1.34
O 2.87 0.05 -2.53
C -0.45 2.41 -0.21
H 1.55 -1.57 2.99
H 3.15 -0.95 3.43
H 3.38 -0.58 -3.05
C -2.33 0.79 -0.67
N 1.51 -0.39 0.75
H 1.32 3.57 0.25
H -0.81 0.58 0.80
C 1.93 1.67 -0.55
H 1.04 2.22 1.33
H -3.70 -0.74 -1.34
O 2.55 -1.83 -1.37
H 0.05 0.61 -2.11
H -0.53 2.83 -1.22
C -2.72 -0.66 -0.89
H -2.48 1.29 -1.63
C 0.99 2.53 0.29
C 0.04 0.13 -1.13
C 1.49 0.20 -0.58
O 3.76 -0.25 0.95
H -3.02 1.26 0.04
C 2.37 -0.65 -1.50
H -5.02 -1.42 1.40
H 0.69 -0.86 1.08
H 3.02 -2.42 2.48